# Bond dissociation enthalpies (computed, isolated molecules, 298.15 K, from a machine-learned potential, ±0.02 eV)

## NC(=O)COC=CO

bond: radicals formed, bond dissociation enthalpy (eV)
N-H: [NH]C(=O)COC=CO + [H], 4.914
C-H: NC(=O)CO[C]=CO + [H], 4.859
C-H: NC(=O)COC=[C]O + [H], 4.785
C-O: [CH]=COCC(N)=O + [OH], 4.674
C-N: [NH2] + O=[C]COC=CO, 4.378
C-O: NC(=O)C[O] + [CH]=CO, 4.260
C-H: NC(=O)[CH]OC=CO + [H], 3.989
C-C: N[C]=O + [CH2]OC=CO, 3.663
O-H: NC(=O)COC=C[O] + [H], 3.431
C-O: [CH2]C(N)=O + [O]C=CO, 2.098

## NC=COCCCl

C-H: NC=[C]OCCCl + [H], 4.765
C-H: N[C]=COCCCl + [H], 4.608
C-N: [NH2] + [CH]=COCCCl, 4.403
C-O: [CH]=CN + [O]CCCl, 4.326
C-H: NC=COC[CH]Cl + [H], 4.266
C-H: NC=CO[CH]CCl + [H], 4.040
C-C: [CH2]OC=CN + [CH2]Cl, 3.717
C-Cl: [CH2]COC=CN + [Cl], 3.699
N-H: [NH]C=COCCCl + [H], 3.687
C-O: NC=C[O] + [CH2]CCl, 2.109

## NCC=COCCN

C-H: NC[C]=COCCN + [H], 4.789
C-H: NCC=[C]OCCN + [H], 4.755
C-O: [CH]=CCN + NCC[O], 4.372
N-H: [NH]CCOC=CCN + [H], 4.367
N-H: [NH]CC=COCCN + [H], 4.366
C-H: NC[CH]OC=CCN + [H], 4.273
C-C: [CH2]N + [CH]=COCCN, 4.144
C-H: N[CH]COC=CCN + [H], 3.996
C-N: [CH2]COC=CCN + [NH2], 3.775
C-C: [CH2]OC=CCN + [CH2]N, 3.565
C-H: N[CH]C=COCCN + [H], 3.477
C-N: [NH2] + [CH2]C=COCCN, 3.060
C-O: NCC=C[O] + [CH2]CN, 2.796